## Computed conformers (isolated molecules, atoms numbered as in the SMILES, hydrogens last, from a machine-learned potential, ±0.004 eV)

### c1coc(/N=N/c2cnc3nccnc3n2)c1

conformer,shape,relative energy (eV)
1,O3-C4-N5-N6 180°; N5-N6-C7-C8 0°,0.000
2,O3-C4-N5-N6 2°; N5-N6-C7-C8 -153°,0.038
3,O3-C4-N5-N6 0°; N5-N6-C7-C8 -180°,0.047
4,O3-C4-N5-N6 177°; N5-N6-C7-C8 151°,0.071

### c1coc(NC[C@H]2CCC[C@H]3OCNC[C@H]23)n1

conformer,shape,relative energy (eV)
1,O3-C4-N5-C6 -168°; C4-N5-C6-C7 -115°; N5-C6-C7-C8 -61°; C6 on C7 equatorial; O12 on C11 equatorial; C15 on C16 equatorial; C10 on C11 equatorial; C7 on C16 equatorial,0.000
2,O3-C4-N5-C6 -166°; C4-N5-C6-C7 72°; N5-C6-C7-C8 63°; C6 on C7 equatorial; O12 on C11 equatorial; C15 on C16 equatorial; C10 on C11 equatorial; C7 on C16 equatorial,0.010
3,O3-C4-N5-C6 164°; C4-N5-C6-C7 135°; N5-C6-C7-C8 157°; C6 on C7 equatorial; O12 on C11 equatorial; C15 on C16 equatorial; C10 on C11 equatorial; C7 on C16 equatorial,0.067
4,O3-C4-N5-C6 -167°; C4-N5-C6-C7 71°; N5-C6-C7-C8 59°; C6 on C7 equatorial; O12 on C11 equatorial; C15 on C16 equatorial; C10 on C11 equatorial; C7 on C16 equatorial,0.142
5,O3-C4-N5-C6 166°; C4-N5-C6-C7 -93°; N5-C6-C7-C8 58°; C6 on C7 equatorial; O12 on C11 equatorial; C15 on C16 equatorial; C10 on C11 equatorial; C7 on C16 equatorial,0.192

### c1coc(NC[C@H]2CCC[C@H]3OCNC[C@@H]23)n1

conformer,shape,relative energy (eV)
1,O3-C4-N5-C6 -165°; C4-N5-C6-C7 105°; N5-C6-C7-C8 -62°; C6 on C7 axial; O12 on C11 axial; C15 on C16 equatorial; C10 on C11 equatorial; C7 on C16 axial; hydrogen bond N5-H···O12 1.94 Å,0.000
2,O3-C4-N5-C6 160°; C4-N5-C6-C7 159°; N5-C6-C7-C8 153°; C6 on C7 axial; O12 on C11 axial; C15 on C16 equatorial; C10 on C11 equatorial; C7 on C16 axial,0.035
3,O3-C4-N5-C6 -39°; C4-N5-C6-C7 -179°; N5-C6-C7-C8 156°; C6 on C7 axial; O12 on C11 axial; C15 on C16 equatorial; C10 on C11 equatorial; C7 on C16 axial,0.077
4,O3-C4-N5-C6 -172°; C4-N5-C6-C7 -131°; N5-C6-C7-C8 -53°; C6 on C7 axial; O12 on C11 axial; C15 on C16 equatorial; C10 on C11 equatorial; C7 on C16 axial; hydrogen bond N14-H···N17 2.10 Å,0.143
5,O3-C4-N5-C6 27°; C4-N5-C6-C7 -80°; N5-C6-C7-C8 161°; C6 on C7 axial; O12 on C11 axial; C15 on C16 equatorial; C10 on C11 equatorial; C7 on C16 axial,0.155

### c1coc(NC[C@H]2CCC[C@@H]3OCNC[C@H]23)n1

conformer,shape,relative energy (eV)
1,O3-C4-N5-C6 -169°; C4-N5-C6-C7 -82°; N5-C6-C7-C8 158°,0.000
2,O3-C4-N5-C6 168°; C4-N5-C6-C7 120°; N5-C6-C7-C8 -67°,0.033
3,O3-C4-N5-C6 -166°; C4-N5-C6-C7 -172°; N5-C6-C7-C8 55°,0.047
4,O3-C4-N5-C6 169°; C4-N5-C6-C7 83°; N5-C6-C7-C8 69°,0.051
5,O3-C4-N5-C6 29°; C4-N5-C6-C7 -172°; N5-C6-C7-C8 64°,0.080

### c1coc(NC[C@H]2CCC[C@@H]3OCNC[C@@H]23)n1

conformer,shape,relative energy (eV)
1,O3-C4-N5-C6 169°; C4-N5-C6-C7 85°; N5-C6-C7-C8 65°; C6 on C7 axial; O12 on C11 equatorial; C15 on C16 equatorial; C10 on C11 equatorial; C7 on C16 equatorial,0.000
2,O3-C4-N5-C6 -169°; C4-N5-C6-C7 -80°; N5-C6-C7-C8 153°; C6 on C7 axial; O12 on C11 equatorial; C15 on C16 equatorial; C10 on C11 equatorial; C7 on C16 equatorial,0.026
3,O3-C4-N5-C6 -32°; C4-N5-C6-C7 -88°; N5-C6-C7-C8 61°; C6 on C7 axial; O12 on C11 equatorial; C15 on C16 equatorial; C10 on C11 equatorial; C7 on C16 equatorial,0.030
4,O3-C4-N5-C6 167°; C4-N5-C6-C7 106°; N5-C6-C7-C8 -68°; C6 on C7 axial; O12 on C11 equatorial; C15 on C16 equatorial; C10 on C11 equatorial; C7 on C16 equatorial,0.076
5,O3-C4-N5-C6 20°; C4-N5-C6-C7 -85°; N5-C6-C7-C8 153°; C6 on C7 axial; O12 on C11 equatorial; C15 on C16 equatorial; C10 on C11 equatorial; C7 on C16 equatorial,0.093

### c1coc(O[C@H]2[C@H]3CC[C@@H]4CCCCN[C@H]4[C@@H]32)c1

conformer,shape,relative energy (eV)
1,O3-C4-O5-C6 -176°; C4-O5-C6-C7 -148°; C6 on C7 equatorial; C11 on C10 equatorial; N15 on C16 equatorial; C6 on C17 equatorial,0.000
2,O3-C4-O5-C6 175°; C4-O5-C6-C7 80°; C6 on C7 equatorial; C11 on C10 equatorial; N15 on C16 equatorial; C6 on C17 equatorial,0.038
3,O3-C4-O5-C6 -50°; C4-O5-C6-C7 -143°; C6 on C7 equatorial; C11 on C10 equatorial; N15 on C16 equatorial; C6 on C17 equatorial,0.042
4,O3-C4-O5-C6 79°; C4-O5-C6-C7 -155°; C6 on C7 equatorial; C11 on C10 equatorial; N15 on C16 equatorial; C6 on C17 equatorial,0.072